## Geometry, computed (isolated molecules, Å, at the energy minimum)

### COC(=O)C(C)(C)C, C6H12O2

Rotational constants (GHz): 3.191, 1.519, 1.337

20
COC(=O)C(C)(C)C
H 1.378 -2.541 1.670
O 0.296 -1.623 0.155
H -1.201 1.206 -2.001
H -0.428 2.802 -0.231
C 0.731 -0.365 0.357
H 2.144 -2.564 0.076
C 1.197 -2.639 0.603
C -0.498 0.458 -1.637
H -0.905 -0.530 -1.841
H 0.434 0.571 -2.192
C -0.271 0.664 -0.138
H 1.230 2.205 -0.397
O 1.793 -0.119 0.871
H -1.448 0.594 1.690
H 0.709 -3.581 0.382
C 0.285 2.057 0.122
C -1.590 0.474 0.615
H -2.306 1.227 0.283
H 0.461 2.217 1.184
H -2.011 -0.512 0.429

### COC(=O)C(C)(C)CCl, C6H11ClO2

Rotational constants (GHz): 1.582, 1.162, 0.911

20
COC(=O)C(C)(C)CCl
Cl -1.429 0.012 -2.365
H 2.104 0.174 1.041
C -2.066 -1.006 1.851
H -2.924 -0.424 1.526
C 1.768 -0.384 0.168
H 1.172 2.287 0.002
H 2.576 -0.387 -0.563
H -0.082 -1.598 -1.334
H -1.710 -0.618 2.802
C 0.842 1.708 -0.857
C 0.525 0.280 -0.438
H 1.562 -1.410 0.469
C -0.570 0.293 0.618
H 1.637 1.700 -1.603
H -2.324 -2.055 1.936
O -0.965 1.273 1.194
H -0.032 2.197 -1.278
O -1.028 -0.945 0.868
C 0.093 -0.569 -1.629
H 0.853 -0.529 -2.406

### COC(=O)C(C)(C)CN, C6H13NO2

Rotational constants (GHz): 2.312, 1.260, 1.051

22
COC(=O)C(C)(C)CN
H 1.779 0.107 -1.507
C 1.538 0.748 -0.652
C 0.060 0.560 -0.306
H 1.663 1.785 -0.972
H 0.235 1.395 1.685
O 0.659 -1.764 0.045
O -1.391 -1.077 0.618
H -0.504 0.098 -2.360
H 2.504 -0.478 0.643
H -0.993 -2.710 1.835
H -1.840 0.670 -1.349
C -0.369 1.532 0.791
H -1.419 1.399 1.040
C -0.155 -0.877 0.135
H 3.323 0.893 0.329
H -0.618 1.808 -1.927
H -1.522 -3.106 0.193
N 2.401 0.518 0.501
C -1.659 -2.422 1.026
H -0.222 2.553 0.437
C -0.781 0.792 -1.565
H -2.691 -2.425 1.360

### COC(=O)C(C)(C)CNC(C)=O, C8H15NO3

Rotational constants (GHz): 1.601, 0.549, 0.478

27
COC(=O)C(C)(C)CNC(C)=O
C 0.612 0.182 0.772
H -0.277 0.273 -1.981
H 1.063 -4.128 1.448
H -1.554 -0.031 0.821
C -1.482 1.830 -1.402
H 1.752 -0.230 2.572
C 1.742 0.489 1.756
C -2.451 1.506 -2.513
H 0.497 2.210 0.088
O 0.850 -2.157 1.095
H -2.488 2.352 -3.196
O -1.688 2.741 -0.617
H -3.442 1.384 -2.082
H 1.595 1.486 2.173
C 1.073 -3.476 0.583
H 0.285 -3.748 -0.114
H 1.626 1.200 -0.832
H -0.912 1.205 1.894
H -0.739 -0.511 2.315
O 0.999 -1.418 -1.011
C 0.649 1.224 -0.349
H -2.182 0.610 -3.068
N -0.375 1.048 -1.350
H 2.031 -3.524 0.074
C -0.735 0.207 1.498
C 0.840 -1.192 0.166
H 2.714 0.467 1.261

### COC(=O)C(C)(C)CO, C6H12O3

Rotational constants (GHz): 2.362, 1.267, 1.035

21
COC(=O)C(C)(C)CO
C -1.133 -1.061 1.221
H -1.749 1.502 0.435
O 0.711 0.749 -1.397
H -0.679 -2.531 0.090
O -0.669 -2.380 1.041
H -0.123 2.175 0.593
C -0.184 0.007 0.673
H 1.407 -0.336 -3.025
H -1.230 -0.909 2.297
C -0.788 1.387 0.938
H -0.069 0.597 -3.316
H 1.606 -1.102 1.194
H 1.491 1.445 -3.119
H 1.083 0.064 2.408
C -0.038 -0.200 -0.823
C 0.892 0.596 -2.810
O -0.528 -1.111 -1.452
H -0.948 1.512 2.009
C 1.189 -0.107 1.337
H -2.121 -0.929 0.770
H 1.878 0.632 0.933

### COC(=O)C(C)(C)Cc1ccccc1, C12H16O2

Rotational constants (GHz): 1.039, 0.542, 0.449

30
COC(=O)C(C)(C)Cc1ccccc1
H 0.798 -0.547 1.741
C -0.045 -1.231 1.805
C 3.189 0.266 -0.909
C 0.866 -0.412 -1.042
C -1.573 0.301 0.481
H -2.687 -1.921 1.665
H -1.264 2.909 0.242
H 4.201 0.063 -0.587
C 0.590 0.761 -1.749
H -0.422 0.951 -2.084
C -0.237 -1.383 -0.718
C -0.979 -1.094 0.609
O -1.075 1.177 1.363
H -1.755 -3.100 0.739
H 2.412 -1.560 -0.096
C 1.598 1.679 -2.025
H 1.366 2.579 -2.577
H 3.685 2.145 -1.823
H -0.574 -1.029 2.735
C 2.179 -0.649 -0.633
C -1.565 2.514 1.209
O -2.399 0.601 -0.347
C 2.901 1.435 -1.604
H -0.977 -1.374 -1.519
H 0.167 -2.395 -0.651
H -2.832 -1.967 -0.097
H -2.649 2.532 1.280
H -1.114 3.084 2.013
H 0.337 -2.252 1.844
C -2.141 -2.081 0.735